# Calculated geometry and vibrations (gas phase, Å, at the energy minimum)

## CO/C=C/CCCc1ccc(Cl)c(C(=O)NC2CC2)c1C=O, C17H20ClNO3

Frequencies (harmonic, cm-1): 25, 34, 40, 46, 52, 59, 82, 89, 102, 114, 127, 140, 151, 184, 202, 222, 244, 260, 276, 306, 312, 323, 354, 359, 375, 399, 406, 423, 448, 486, 504, 549, 578, 612, 619, 648, 684, 725, 767, 779, 785, 813, 833, 838, 852, 854, 868, 871, 914, 950, 965, 970, 977, 982, 1011, 1043, 1048, 1060, 1068, 1086, 1116, 1144, 1152, 1174, 1182, 1194, 1200, 1203, 1208, 1222, 1242, 1248, 1258, 1265, 1290, 1313, 1321, 1356, 1364, 1375, 1383, 1386, 1403, 1445, 1462, 1467, 1471, 1478, 1484, 1489, 1492, 1499, 1503, 1512, 1518, 1614, 1620, 1704, 1740, 1749, 2978, 3008, 3018, 3039, 3044, 3065, 3094, 3104, 3118, 3152, 3154, 3159, 3159, 3181, 3184, 3205, 3210, 3243, 3255, 3591
Zero-point energy: 9.305 eV
Entropy at 298.15 K (vibrations below 60 cm^-1 counted as 60): 658.9 J/(mol K)
Rotational constants (GHz): 0.360, 0.204, 0.177

42
CO/C=C/CCCc1ccc(Cl)c(C(=O)NC2CC2)c1C=O C17H20ClNO3
C -1.9636 -0.8164 -3.1162
O -2.7077 -1.9824 -2.8046
C -2.9977 -2.1622 -1.4962
C -2.7032 -1.3559 -0.4716
C -3.0689 -1.7229 0.9389
C -1.8747 -2.0792 1.8365
C -1.1312 -0.8780 2.4377
C -0.6470 0.1164 1.4167
C -1.3312 1.3252 1.2979
C -1.0251 2.2535 0.3134
C -0.0045 1.9755 -0.5824
Cl 0.3540 3.1167 -1.8349
C 0.7217 0.7950 -0.4861
C 1.7790 0.5007 -1.5198
O 1.5276 -0.1974 -2.4852
N 3.0047 1.0394 -1.2964
C 3.3095 2.0023 -0.2819
C 4.6662 1.9229 0.3496
C 3.4483 1.5392 1.1392
C 0.4085 -0.1342 0.5188
C 1.2604 -1.3504 0.5873
O 1.2439 -2.1660 1.4821
H -1.8172 -0.8296 -4.1909
H -2.5165 0.0817 -2.8313
H -0.9933 -0.8216 -2.6175
H -3.5311 -3.0928 -1.3500
H -2.1736 -0.4306 -0.6462
H -3.7393 -2.5842 0.9038
H -3.6384 -0.9118 1.4045
H -2.2296 -2.6810 2.6755
H -1.1790 -2.7029 1.2766
H -0.2979 -1.2479 3.0306
H -1.8134 -0.3518 3.1086
H -2.1422 1.5349 1.9822
H -1.5764 3.1784 0.2281
H 3.6471 0.9313 -2.0663
H 2.8991 2.9909 -0.4407
H 5.1625 2.8521 0.5796
H 5.3105 1.1217 0.0209
H 3.2974 0.4878 1.3289
H 3.1007 2.2044 1.9140
H 1.9615 -1.4711 -0.2532

## CO/C=C\CCCc1ccc(Cl)c(C(=O)NC2CC2)c1C=O, C17H20ClNO3

Frequencies (harmonic, cm-1): 18, 26, 28, 47, 55, 60, 71, 72, 94, 105, 133, 150, 160, 170, 185, 202, 208, 209, 247, 280, 314, 318, 358, 364, 372, 380, 395, 422, 454, 467, 497, 521, 552, 605, 663, 669, 717, 737, 746, 769, 775, 800, 812, 833, 846, 856, 872, 879, 928, 934, 945, 976, 980, 1002, 1012, 1025, 1037, 1062, 1080, 1093, 1098, 1128, 1150, 1159, 1175, 1190, 1192, 1200, 1202, 1208, 1217, 1245, 1252, 1269, 1293, 1295, 1304, 1313, 1354, 1378, 1383, 1403, 1425, 1433, 1457, 1468, 1478, 1489, 1494, 1498, 1507, 1509, 1513, 1515, 1540, 1615, 1623, 1714, 1736, 1748, 2965, 3024, 3029, 3039, 3048, 3068, 3102, 3107, 3144, 3148, 3150, 3152, 3160, 3170, 3183, 3190, 3211, 3241, 3258, 3632
Zero-point energy: 9.285 eV
Entropy at 298.15 K (vibrations below 60 cm^-1 counted as 60): 669.0 J/(mol K)
Rotational constants (GHz): 0.441, 0.176, 0.166

42
CO/C=C\CCCc1ccc(Cl)c(C(=O)NC2CC2)c1C=O C17H20ClNO3
C 2.8090 0.1035 1.2264
O 2.6435 -0.6696 0.0439
C 2.4248 -1.9909 0.2700
C 2.2809 -2.8665 -0.7278
C 2.3352 -2.4896 -2.1764
C 1.0331 -2.7862 -2.9331
C -0.2310 -2.3389 -2.1940
C -0.1984 -0.9066 -1.7182
C 0.3854 0.0732 -2.5214
C 0.5142 1.3883 -2.1042
C 0.0656 1.7473 -0.8417
Cl 0.2677 3.3837 -0.3063
C -0.5275 0.8088 -0.0096
C -0.9729 1.2156 1.3722
O -0.2552 1.0838 2.3473
N -2.2231 1.7322 1.4269
C -2.7837 2.2277 2.6450
C -3.5616 3.5064 2.5706
C -2.2050 3.4822 3.2196
C -0.6818 -0.5139 -0.4579
C -1.3767 -1.4470 0.4682
O -1.9714 -2.4463 0.1301
H 2.9579 1.1297 0.9043
H 1.9195 0.0578 1.8544
H 3.6853 -0.2323 1.7838
H 2.3739 -2.2892 1.3116
H 2.1028 -3.8981 -0.4534
H 3.1491 -3.0261 -2.6698
H 2.5726 -1.4287 -2.2441
H 0.9442 -3.8621 -3.0964
H 1.0908 -2.3357 -3.9264
H -0.3879 -2.9905 -1.3407
H -1.1016 -2.4841 -2.8381
H 0.7691 -0.2011 -3.4943
H 0.9755 2.1304 -2.7391
H -2.7620 1.7729 0.5794
H -3.1168 1.4683 3.3380
H -4.4338 3.5956 3.1986
H -3.6400 3.9790 1.6029
H -2.1451 3.5542 4.2937
H -1.3828 3.9196 2.6750
H -1.3418 -1.1569 1.5310

## CO/C=C\COc1nonc1F, C6H7FN2O3

Frequencies (harmonic, cm-1): 34, 42, 75, 92, 146, 174, 242, 245, 297, 315, 378, 430, 536, 585, 610, 631, 680, 730, 776, 783, 869, 950, 955, 962, 995, 1010, 1054, 1126, 1160, 1184, 1224, 1292, 1298, 1323, 1380, 1439, 1480, 1487, 1499, 1504, 1517, 1626, 1657, 1722, 3026, 3090, 3102, 3139, 3152, 3164, 3208
Zero-point energy: 3.744 eV
Entropy at 298.15 K (vibrations below 60 cm^-1 counted as 60): 444.6 J/(mol K)
Rotational constants (GHz): 1.735, 0.584, 0.465

19
CO/C=C\COc1nonc1F C6H7FN2O3
C 1.4870 -1.9933 1.4874
O 0.1258 -1.6725 1.2354
C -0.2604 -0.4898 1.7607
C -1.1906 0.2738 1.1855
C -1.7922 -0.0475 -0.1356
O -1.5355 1.0172 -1.0926
C -0.2936 1.0886 -1.5414
N 0.6881 0.2678 -1.3059
O 1.7631 0.7758 -2.0241
N 1.4257 1.9204 -2.6991
C 0.1855 2.1133 -2.4086
F -0.5066 3.1235 -2.8696
H 1.6311 -3.0179 1.1633
H 1.7093 -1.9119 2.5532
H 2.1417 -1.3315 0.9210
H 0.2044 -0.2170 2.7036
H -1.5095 1.1715 1.6942
H -1.3969 -0.9817 -0.5285
H -2.8765 -0.0886 -0.0987

## CO/C=C\OC[C@@H]1CC[C@@H](N)C1, C9H17NO2

Frequencies (harmonic, cm-1): 10, 39, 48, 62, 107, 150, 196, 218, 244, 278, 299, 336, 357, 390, 401, 535, 575, 633, 705, 754, 789, 817, 850, 870, 885, 889, 913, 919, 972, 988, 1010, 1015, 1046, 1065, 1084, 1135, 1148, 1176, 1183, 1191, 1204, 1229, 1232, 1250, 1273, 1311, 1327, 1337, 1349, 1352, 1384, 1391, 1399, 1401, 1435, 1482, 1487, 1488, 1500, 1501, 1510, 1520, 1657, 1734, 2992, 2999, 3037, 3039, 3045, 3052, 3067, 3074, 3092, 3100, 3120, 3122, 3154, 3161, 3220, 3495, 3581
Zero-point energy: 7.029 eV
Entropy at 298.15 K (vibrations below 60 cm^-1 counted as 60): 477.3 J/(mol K)
Rotational constants (GHz): 1.916, 0.469, 0.418

29
CO/C=C\OC[C@@H]1CC[C@@H](N)C1 C9H17NO2
C -1.4981 -1.9485 -2.0866
O -0.5568 -2.6074 -2.9222
C 0.7258 -2.6679 -2.4900
C 1.3574 -1.9896 -1.5255
O 0.8143 -0.9898 -0.7695
C 1.3983 -0.8857 0.5253
C 0.7454 0.2651 1.2570
C -0.7902 0.1067 1.3790
C -1.3839 1.2953 0.6155
C -0.3308 2.3897 0.7558
N -0.3639 2.9103 2.1245
C 0.9662 1.6167 0.5498
H -2.4662 -2.1082 -2.5507
H -1.4908 -2.3812 -1.0858
H -1.2871 -0.8840 -2.0149
H 1.3049 -3.3728 -3.0667
H 2.4048 -2.2088 -1.3546
H 1.2434 -1.8245 1.0664
H 2.4773 -0.7224 0.4220
H 1.1856 0.2971 2.2537
H -1.1284 -0.8448 0.9706
H -1.0837 0.1489 2.4252
H -2.3599 1.6028 0.9929
H -1.4937 1.0495 -0.4422
H -0.4573 3.1710 -0.0011
H 0.3614 3.6044 2.2520
H -1.2458 3.3741 2.3021
H 1.8346 2.1519 0.9361
H 1.1167 1.4522 -0.5181

## CO/C=C\c1c(OCF)nnn1C(F)F, C7H8F3N3O2

Frequencies (harmonic, cm-1): 18, 28, 47, 50, 67, 91, 107, 135, 168, 188, 212, 287, 308, 342, 413, 464, 484, 540, 586, 614, 658, 686, 713, 726, 745, 805, 900, 935, 1010, 1058, 1078, 1124, 1134, 1156, 1166, 1183, 1190, 1194, 1222, 1249, 1304, 1310, 1312, 1386, 1389, 1430, 1438, 1461, 1485, 1505, 1513, 1520, 1539, 1641, 1716, 3028, 3100, 3104, 3160, 3163, 3165, 3179, 3219
Zero-point energy: 4.472 eV
Entropy at 298.15 K (vibrations below 60 cm^-1 counted as 60): 518.7 J/(mol K)
Rotational constants (GHz): 0.693, 0.466, 0.314

23
CO/C=C\c1c(OCF)nnn1C(F)F C7H8F3N3O2
C 0.9363 -0.6813 3.2504
O 0.8381 -0.2883 1.8895
C 1.1395 -1.2550 1.0062
C 0.8781 -1.1419 -0.3016
C 0.1600 -0.0256 -0.8845
C -0.9382 0.7126 -0.5006
O -1.6407 0.5579 0.6438
C -2.9429 1.0489 0.6173
F -3.7511 0.1830 -0.0741
N -1.2418 1.6349 -1.4406
N -0.3932 1.5267 -2.4202
N 0.4543 0.5326 -2.0975
C 1.4992 0.2321 -3.0119
F 2.6971 0.3712 -2.4182
F 1.4113 -1.0509 -3.4158
H 0.1659 -1.4123 3.4960
H 0.7892 0.2152 3.8425
H 1.9216 -1.0997 3.4616
H 1.6441 -2.1305 1.3995
H 1.2327 -1.9223 -0.9571
H -3.2745 1.0739 1.6497
H -2.9972 2.0157 0.1260
H 1.4121 0.9031 -3.8606